# Reaction energies, computed (gas phase, 298.15 K, machine-learned potential, ±0.6 kcal/mol)

reaction	type	reaction enthalpy (kcal/mol)	Gibbs energy of reaction (kcal/mol)
C=CCOC=CC(C)(C)C + C=CC=C -> CC(C)(C)C=COCC1CC=CCC1	Diels-Alder reaction with 1,3-butadiene	-41.2	-26.1
C=CCOC=CC(C)(C)C + Cl -> C=CCOC(Cl)CC(C)(C)C	addition of hydrogen chloride to the C=C bond	-16.4	-5.4
C=CCOC=CC(F)(F)F + Cl -> C=CCOCC(Cl)C(F)(F)F	addition of hydrogen chloride to the C=C bond	-6.9	4.4
C=CCOC=CC(F)(F)F + [H][H] -> C=CCOCCC(F)(F)F	hydrogenation of the C=C bond	-26.4	-17.7
C=CCOC=CCF + Cl -> FCC=COCCCCl	addition of hydrogen chloride to the C=C bond	-16.5	-5.7
C=CCOC=CCF + [H][H] -> CCCOC=CCF	hydrogenation of the C=C bond	-31.9	-23.3